Conformers, calculated (isolated molecules, atoms numbered as in the SMILES, hydrogens last, ±0.1 kcal/mol)

O=C(C1CCC1)[C@@H]1CCS[C@@H]2SCCC[C@@H]2S1:

{"conformer": "1", "shape": "O1-C2-C3-C4 109°; O1-C2-C7-C8 41°; S10 on C11 equatorial; S17 on C16 axial", "relative_energy_kcal_per_mol": 0.00}
{"conformer": "2", "shape": "O1-C2-C3-C4 56°; O1-C2-C7-C8 -110°; S10 on C11 equatorial; S17 on C16 axial", "relative_energy_kcal_per_mol": 0.35}
{"conformer": "3", "shape": "O1-C2-C3-C4 -100°; O1-C2-C7-C8 23°; S10 on C11 equatorial; S17 on C16 axial", "relative_energy_kcal_per_mol": 3.89}
{"conformer": "4", "shape": "O1-C2-C3-C4 -124°; O1-C2-C7-C8 -2°; S10 on C11 equatorial; S17 on C16 axial", "relative_energy_kcal_per_mol": 3.98}
{"conformer": "5", "shape": "O1-C2-C3-C4 -39°; O1-C2-C7-C8 -113°; S10 on C11 equatorial; S17 on C16 axial", "relative_energy_kcal_per_mol": 4.20}

O=C(C1CCC1)[C@@H]1CCS[C@@H]2SCCC[C@H]2S1:

{"conformer": "1", "shape": "O1-C2-C3-C4 55°; O1-C2-C7-C8 21°; S10 on C11 equatorial; S17 on C16 equatorial", "relative_energy_kcal_per_mol": 0.00}
{"conformer": "2", "shape": "O1-C2-C3-C4 23°; O1-C2-C7-C8 28°; S10 on C11 equatorial; S17 on C16 equatorial", "relative_energy_kcal_per_mol": 0.30}
{"conformer": "3", "shape": "O1-C2-C3-C4 10°; O1-C2-C7-C8 31°; S10 on C11 equatorial; S17 on C16 equatorial", "relative_energy_kcal_per_mol": 0.70}
{"conformer": "4", "shape": "O1-C2-C3-C4 -20°; O1-C2-C7-C8 7°; S10 on C11 equatorial; S17 on C16 equatorial", "relative_energy_kcal_per_mol": 1.08}
{"conformer": "5", "shape": "O1-C2-C3-C4 98°; O1-C2-C7-C8 44°; S10 on C11 equatorial; S17 on C16 equatorial", "relative_energy_kcal_per_mol": 2.37}

O=C(C1CCC1)[C@@H]1CCS[C@H]2SCCC[C@@H]2S1:

{"conformer": "1", "shape": "O1-C2-C3-C4 10°; O1-C2-C7-C8 24°; S10 on C11 equatorial; S17 on C16 equatorial", "relative_energy_kcal_per_mol": 0.00}
{"conformer": "2", "shape": "O1-C2-C3-C4 62°; O1-C2-C7-C8 12°; S10 on C11 equatorial; S17 on C16 equatorial", "relative_energy_kcal_per_mol": 0.06}
{"conformer": "3", "shape": "O1-C2-C3-C4 49°; O1-C2-C7-C8 16°; S10 on C11 equatorial; S17 on C16 equatorial", "relative_energy_kcal_per_mol": 0.10}
{"conformer": "4", "shape": "O1-C2-C3-C4 119°; O1-C2-C7-C8 45°; S10 on C11 equatorial; S17 on C16 equatorial", "relative_energy_kcal_per_mol": 0.81}
{"conformer": "5", "shape": "O1-C2-C3-C4 -13°; O1-C2-C7-C8 -138°; S10 on C11 equatorial; S17 on C16 equatorial", "relative_energy_kcal_per_mol": 2.70}